## Bond lengths and angles of C[S@](=O)[N@]1C[C@H]1C(F)(F)F (calculated, isolated molecules, atoms numbered as in the SMILES, hydrogens last)

bond: length (Å)
C1-S2: 1.787
S2=O3: 1.474
S2-N4: 1.716
N4-C5: 1.466
C5-C6: 1.478
C6-C7: 1.496
C7-F8: 1.331
C7-F9: 1.337
C7-F10: 1.339
C6-N4: 1.458

angle: value (degrees)
C1-S2-O3: 106.2
C1-S2-N4: 93.6
O3-S2-N4: 109.9
S2-N4-C5: 114.8
S2-N4-C6: 114.7
C5-N4-C6: 60.7
N4-C5-C6: 59.4
C5-C6-C7: 121.9
C5-C6-N4: 59.9
C7-C6-N4: 114.9
C6-C7-F8: 112.6
C6-C7-F9: 110.5
C6-C7-F10: 110.8
F8-C7-F9: 107.8